## Computed bond strengths (gas phase, 298.15 K, machine-learned potential, ±2 kJ/mol)

### O=C(O)CC1CNC1=O

bond  radicals formed                           bond dissociation enthalpy (kJ/mol)
C-C   [CH2]C(=O)O + O=C1[CH]CN1                 366.5
C-C   O=[C]O + [CH2]C1CNC1=O                    388.0
C-H   O=C(O)[CH]C1CNC1=O + hydrogen atom ([H])  396.4
C-H   O=C(O)CC1[CH]NC1=O + hydrogen atom ([H])  411.3
C-H   O=C(O)C[C]1CNC1=O + hydrogen atom ([H])   413.6
N-H   O=C(O)CC1C[N]C1=O + hydrogen atom ([H])   455.5
C-O   O=[C]CC1CNC1=O + hydroxyl radical ([OH])  459.6
O-H   [O]C(=O)CC1CNC1=O + hydrogen atom ([H])   461.8

### O=C1CC(B(O)O)N1

bond  radicals formed                           bond dissociation enthalpy (kJ/mol)
C-H   O=C1C[C](B(O)O)N1 + hydrogen atom ([H])   361.6
C-H   O=C1[CH]C(B(O)O)N1 + hydrogen atom ([H])  413.9
C-B   O=C1C[CH]N1 + O[B]O                       420.7
N-H   O=C1CC(B(O)O)[N]1 + hydrogen atom ([H])   441.0
O-H   [O]B(O)C1CC(=O)N1 + hydrogen atom ([H])   477.6
B-O   O=C1CC([B]O)N1 + hydroxyl radical ([OH])  640.8